# Computed tautomers (gas phase, 298.15 K, ±2 kJ/mol)

| tautomer A | tautomer B | ΔH (A to B) (kJ/mol) | ΔG (A to B) (kJ/mol) | B at equilibrium (%) |
| --- | --- | --- | --- | --- |
| COc1ccc(CC(O)=CCCO)cc1 | COc1ccc(CC(=O)CCCO)cc1 | -45 | -43 | >99 |
| COc1ccc(C=C(O)CCCO)cc1 | COc1ccc(CC(=O)CCCO)cc1 | -33 | -34 | >99 |
| COc1ccc(CC(O)=C[SiH3])cc1 | COc1ccc(CC(=O)C[SiH3])cc1 | -44 | -43 | >99 |
| COc1ccc(C=C(O)C[SiH3])cc1 | COc1ccc(CC(=O)C[SiH3])cc1 | -38 | -36 | >99 |
| CP(C)(=O)CC(O)=CC(F)(F)F | CP(C)(=O)CC(=O)CC(F)(F)F | -27 | -29 | >99 |
| CP(C)(=O)C=C(O)CC(F)(F)F | CP(C)(=O)CC(=O)CC(F)(F)F | -4 | -6 | 93 |
| CP(C)(=O)CC(O)=CCN | CP(C)(=O)CC(=O)CCN | -34 | -36 | >99 |
| CP(C)(=O)C=C(O)CCN | CP(C)(=O)CC(=O)CCN | -12 | -13 | >99 |
| CP(C)(=O)CC(O)=CCc1ccccc1 | CP(C)(=O)CC(=O)CCc1ccccc1 | -37 | -37 | >99 |
| CP(C)(=O)C=C(O)CCc1ccccc1 | CP(C)(=O)CC(=O)CCc1ccccc1 | -9 | -11 | 99 |
| CP(C)(=O)CC(O)=C=[N+]([O-])O | CP(C)(=O)CC(=O)C[N+](=O)[O-] | -168 | -172 | >99 |
| CP(C)(=O)CC(=O)C=[N+]([O-])O | CP(C)(=O)CC(=O)C[N+](=O)[O-] | -17 | -21 | >99 |
| CP(C)(=O)CC(O)=C[N+](=O)[O-] | CP(C)(=O)CC(=O)C[N+](=O)[O-] | -5 | -9 | 98 |
| CP(C)(=O)C=C(O)C[N+](=O)[O-] | CP(C)(=O)CC(=O)C[N+](=O)[O-] | -2 | -4 | 82 |
| CP(C)CC(O)=CCC#N | CP(C)CC(=O)CCC#N | -44 | -41 | >99 |
| CP(C)C=C(O)CCC#N | CP(C)CC(=O)CCC#N | -30 | -28 | >99 |
| CP(C)CC(O)C=O | CP(C)CC(=O)CO | -23 | -21 | >99 |
| CP(C)C=C(O)CO | CP(C)CC(=O)CO | -42 | -39 | >99 |
| CP(C)CC(O)=CO | CP(C)CC(=O)CO | -41 | -39 | >99 |
| CP(C)C=C(O)Cc1ccc(Cl)cc1 | CP(C)CC(=O)Cc1ccc(Cl)cc1 | -28 | -29 | >99 |
| CP(C)CC(O)=Cc1ccc(Cl)cc1 | CP(C)CC(=O)Cc1ccc(Cl)cc1 | -31 | -32 | >99 |
| CS(=O)(=O)CC(O)=CC(=O)O | CS(=O)(=O)CC(=O)CC(=O)O | 5 | 1 | 37 |
| CS(=O)(=O)C=C(O)CC(=O)O | CS(=O)(=O)CC(=O)CC(=O)O | -18 | -20 | >99 |
| CS(=O)(=O)C=C(O)C=C(O)O | CS(=O)(=O)CC(=O)CC(=O)O | -71 | -76 | >99 |
| CS(=O)(=O)CC(=O)C=C(O)O | CS(=O)(=O)CC(=O)CC(=O)O | -21 | -26 | >99 |
| CS(=O)(=O)C=C(O)C=C(O)OO | CS(=O)(=O)CC(=O)CC(=O)OO | -86 | -88 | >99 |
| CS(=O)(=O)C=C(O)CC(=O)OO | CS(=O)(=O)CC(=O)CC(=O)OO | -16 | -18 | >99 |
| CS(=O)(=O)CC(O)=CC(=O)OO | CS(=O)(=O)CC(=O)CC(=O)OO | 3 | 1 | 44 |
| CS(=O)(=O)CC(O)=CC(F)(F)F | CS(=O)(=O)CC(=O)CC(F)(F)F | -29 | -32 | >99 |
| CS(=O)(=O)C=C(O)CC(F)(F)F | CS(=O)(=O)CC(=O)CC(F)(F)F | -13 | -15 | >99 |